**Enthalpies of isomers of C14H27N3O (calculated, isolated molecules, 298.15 K, from a machine-learned potential, ±1.2 kJ/mol)**

| isomer | relative enthalpy (kJ/mol) |
| --- | --- |
| CN([C@H]1CCNC[C@@H]1NO)[C@@H]1CC[C@@H]2CCC[C@@H]21 | 28 |
| CN([C@H]1CCNC[C@H]1NO)[C@@H]1CC[C@@H]2CCC[C@@H]21 | 26 |
| CN([C@H]1CCNC[C@H]1NO)[C@@H]1CC[C@H]2CCC[C@H]21 | 18 |
| CN([C@H]1CCNC[C@@H]1NO)[C@@H]1CC[C@H]2CCC[C@H]21 | 0 |